Conformers (calculated, gas phase, atoms numbered as in the SMILES, hydrogens last, machine-learned potential, ±0.1 kcal/mol):

**C=C(C)CC[C@@H](Cl)CCl**

conformer	shape	energy above the lowest (kcal/mol)
1	C1-C2-C4-C5 1°; C2-C4-C5-C6 177°; C4-C5-C6-Cl7 65°; C5-C6-C8-Cl9 67°	0.00
2	C1-C2-C4-C5 109°; C2-C4-C5-C6 177°; C4-C5-C6-Cl7 65°; C5-C6-C8-Cl9 67°	0.15
3	C1-C2-C4-C5 -110°; C2-C4-C5-C6 177°; C4-C5-C6-Cl7 -66°; C5-C6-C8-Cl9 60°	0.38
4	C1-C2-C4-C5 122°; C2-C4-C5-C6 -56°; C4-C5-C6-Cl7 178°; C5-C6-C8-Cl9 -53°	0.43
5	C1-C2-C4-C5 -111°; C2-C4-C5-C6 60°; C4-C5-C6-Cl7 63°; C5-C6-C8-Cl9 173°	0.78

**C=C(C)CC[C@@H](Cl)CF**

conformer	shape	energy above the lowest (kcal/mol)
1	C1-C2-C4-C5 -114°; C2-C4-C5-C6 59°; C4-C5-C6-Cl7 66°; C5-C6-C8-F9 62°	0.00
2	C1-C2-C4-C5 110°; C2-C4-C5-C6 178°; C4-C5-C6-Cl7 65°; C5-C6-C8-F9 63°	0.97
3	C1-C2-C4-C5 -111°; C2-C4-C5-C6 60°; C4-C5-C6-Cl7 64°; C5-C6-C8-F9 -54°	1.17
4	C1-C2-C4-C5 122°; C2-C4-C5-C6 -56°; C4-C5-C6-Cl7 177°; C5-C6-C8-F9 -49°	1.36
5	C1-C2-C4-C5 110°; C2-C4-C5-C6 175°; C4-C5-C6-Cl7 -66°; C5-C6-C8-F9 57°	1.57